# Proton affinities of COCC(OC(C)=O)C(F)(F)F, calculated (gas phase, 298.15 K, ±0.02 eV)

ion formed: atom; proton affinity (eV)
COCC(OC(C)=[OH+])C(F)(F)F: O; 8.418